Bond dissociation enthalpies (calculated, isolated molecules, 298.15 K, ±0.5 kcal/mol):

CC(=O)CC1CCC1P(C)C

bond	radicals formed	bond dissociation enthalpy (kcal/mol)
C-P	CC(=O)CC1[CH]CC1 + C[P]C	74.0
C-P	C[P]C1CCC1CC(C)=O + methyl radical, [CH3]	74.3
C-C	acetyl radical, C[C]=O + [CH2]C1CCC1P(C)C	82.8
C-C	[CH2]C(C)=O + CP(C)C1[CH]CC1	84.2
C-C	methyl radical, [CH3] + CP(C)C1CCC1C[C]=O	84.5
C-H	CC(=O)[CH]C1CCC1P(C)C + hydrogen atom, [H]	90.2
C-H	CC(=O)CC1CC[C]1P(C)C + hydrogen atom, [H]	95.2
C-H	[CH2]C(=O)CC1CCC1P(C)C + hydrogen atom, [H]	96.8
C-H	CC(=O)C[C]1CCC1P(C)C + hydrogen atom, [H]	97.5
C-H	[CH2]P(C)C1CCC1CC(C)=O + hydrogen atom, [H]	97.7
C-H	CC(=O)CC1C[CH]C1P(C)C + hydrogen atom, [H]	98.9
C-H	CC(=O)CC1[CH]CC1P(C)C + hydrogen atom, [H]	100.2

CS(=O)(=O)Oc1ncccc1C(N)=O

bond	radicals formed	bond dissociation enthalpy (kcal/mol)
O-S	C[S](=O)=O + NC(=O)c1cccnc1[O]	61.8
C-S	methyl radical, [CH3] + NC(=O)c1cccnc1O[S](=O)=O	80.7
C-O	CS([O])(=O)=O + NC(=O)c1[c]nccc1	98.7
C-N	CS(=O)(=O)Oc1ncccc1[C]=O + amino radical, [NH2]	103.1
C-C	CS(=O)(=O)Oc1[c]cccn1 + N[C]=O	104.2
C-H	[CH2]S(=O)(=O)Oc1ncccc1C(N)=O + hydrogen atom, [H]	105.1
C-H	CS(=O)(=O)Oc1n[c]ccc1C(N)=O + hydrogen atom, [H]	109.3
C-H	CS(=O)(=O)Oc1nc[c]cc1C(N)=O + hydrogen atom, [H]	114.8
C-H	CS(=O)(=O)Oc1ncc[c]c1C(N)=O + hydrogen atom, [H]	115.5
N-H	CS(=O)(=O)Oc1ncccc1C([NH])=O + hydrogen atom, [H]	116.5

NN1CCC(C(=O)O)CC1=O

bond	radicals formed	bond dissociation enthalpy (kcal/mol)
N-N	amino radical, [NH2] + O=C1CC(C(=O)O)CC[N]1	75.8
N-H	[NH]N1CCC(C(=O)O)CC1=O + hydrogen atom, [H]	83.2
C-H	NN1CC[C](C(=O)O)CC1=O + hydrogen atom, [H]	90.8
C-C	NN1CC[CH]CC1=O + O=[C]O	90.9
C-H	NN1[CH]CC(C(=O)O)CC1=O + hydrogen atom, [H]	91.4
C-H	NN1CCC(C(=O)O)[CH]C1=O + hydrogen atom, [H]	94.9
C-H	NN1C[CH]C(C(=O)O)CC1=O + hydrogen atom, [H]	100.6
C-O	NN1CCC([C]=O)CC1=O + hydroxyl radical, [OH]	109.6
O-H	NN1CCC(C([O])=O)CC1=O + hydrogen atom, [H]	110.1

O=[N+]([O-])c1cccc(S(=O)(=O)NCC2CC2)c1

bond	radicals formed	bond dissociation enthalpy (kcal/mol)
C-N	O=[N+][O-] + O=S(=O)(NCC1CC1)c1c[c]ccc1	72.0
N-S	O=[N+]([O-])c1cccc([S](=O)=O)c1 + [NH]CC1CC1	76.2
C-S	O=[N+]([O-])c1c[c]ccc1 + O=[S](=O)NCC1CC1	84.0
C-N	[NH]S(=O)(=O)c1cccc([N+](=O)[O-])c1 + [CH2]C1CC1	88.6
C-H	O=[N+]([O-])c1cccc(S(=O)(=O)N[CH]C2CC2)c1 + hydrogen atom, [H]	93.8
C-C	[CH2]NS(=O)(=O)c1cccc([N+](=O)[O-])c1 + [CH]1CC1	95.4
N-H	O=[N+]([O-])c1cccc(S(=O)(=O)[N]CC2CC2)c1 + hydrogen atom, [H]	102.1
C-H	O=[N+]([O-])c1cccc(S(=O)(=O)NC[C]2CC2)c1 + hydrogen atom, [H]	107.7
C-H	O=[N+]([O-])c1cccc(S(=O)(=O)NCC2[CH]C2)c1 + hydrogen atom, [H]	109.4
C-H	O=[N+]([O-])c1c[c]cc(S(=O)(=O)NCC2CC2)c1 + hydrogen atom, [H]	113.9
C-H	O=[N+]([O-])c1cc[c]c(S(=O)(=O)NCC2CC2)c1 + hydrogen atom, [H]	115.0
C-H	O=[N+]([O-])c1[c]ccc(S(=O)(=O)NCC2CC2)c1 + hydrogen atom, [H]	116.0
C-H	O=[N+]([O-])c1[c]c(S(=O)(=O)NCC2CC2)ccc1 + hydrogen atom, [H]	116.5

C=CCC1CCC(C(N)=O)CC1

bond	radicals formed	bond dissociation enthalpy (kcal/mol)
C-C	allyl radical, [CH2]C=C + NC(=O)C1CC[CH]CC1	74.8
C-H	C=C[CH]C1CCC(C(N)=O)CC1 + hydrogen atom, [H]	85.8
C-C	C=CCC1CC[CH]CC1 + N[C]=O	86.5
C-H	C=CCC1CC[C](C(N)=O)CC1 + hydrogen atom, [H]	92.4
C-H	C=CC[C]1CCC(C(N)=O)CC1 + hydrogen atom, [H]	97.9
C-N	C=CCC1CCC([C]=O)CC1 + amino radical, [NH2]	98.4
C-H	C=CCC1C[CH]C(C(N)=O)CC1 + hydrogen atom, [H]	98.8
C-H	C=CCC1[CH]CC(C(N)=O)CC1 + hydrogen atom, [H]	99.1
C-C	vinyl radical, [CH]=C + [CH2]C1CCC(C(N)=O)CC1	100.7
C-H	C=[C]CC1CCC(C(N)=O)CC1 + hydrogen atom, [H]	107.7
C-H	[CH]=CCC1CCC(C(N)=O)CC1 + hydrogen atom, [H]	111.1
N-H	C=CCC1CCC(C([NH])=O)CC1 + hydrogen atom, [H]	111.7

CN(C)c1c[nH]cn1

bond	radicals formed	bond dissociation enthalpy (kcal/mol)
C-N	methyl radical, [CH3] + C[N]c1c[nH]cn1	68.3
N-H	CN(C)C1=C[N]C=N1 + hydrogen atom, [H]	79.8
C-H	[CH2]N(C)c1c[nH]cn1 + hydrogen atom, [H]	91.4
C-N	C[N]C + [c]1c[nH]cn1	101.3
C-H	CN(C)c1[c][nH]cn1 + hydrogen atom, [H]	109.3
C-H	CN(C)c1c[nH][c]n1 + hydrogen atom, [H]	116.7